**Reaction thermochemistry (calculated, gas phase, 298.15 K, ±4 kJ/mol)**

reaction: type; reaction enthalpy (kJ/mol)
- COc1[nH]c(Cl)cc1C(O)(c1ncn[nH]1)C(F)F + Cl (hydrogen chloride) -> COc1[nH]ccc1C(O)(c1ncn[nH]1)C(F)F + ClCl (chlorine): reverse of the chlorination of the aromatic ring; 111
- C[Si](C)(COCC(F)(F)F)C1CCS(=O)C(C(N)=O)C1 + O (water) -> C[Si](C)(COCC(F)(F)F)C1CCSC(C(N)=O)C1 + OO (hydrogen peroxide): reverse of the oxidation of the sulfur atom with hydrogen peroxide; 224